## Proton affinities (calculated, gas phase, 298.15 K, from a machine-learned potential, ±2 kJ/mol)

### CC(C)c1ccc2nc(CO)[nH]c2c1

ion formed: atom, proton affinity (kJ/mol)
CC(C)c1ccc2[nH+]c(CO)[nH]c2c1: N, 977.5

### C=CCCCCN(C)C

C=CCCCC[NH+](C)C: N, 980.2

### NCC(=O)C1CCC1

[NH3+]CC(=O)C1CCC1: N, 921.8
NCC(=[OH+])C1CCC1: O, 893.3

### SC12CCCOC1CC2

SC12CCC[OH+]C1CC2: O, 823.4
[SH2+]C12CCCOC1CC2: S, 815.2

### COC(=O)CC=Cc1cccc(OC)c1

COC(=[OH+])CC=Cc1cccc(OC)c1: O, 868.4
COC(=O)CC=Cc1cccc([OH+]C)c1: O, 837.5
COc1cccc(C=CCC(=O)[OH+]C)c1: O, 798.8